Distorted molecules: calculated positions (Å) and forces (eV/Å, ±0.009); atoms in the order of the SMILES, hydrogens last

**CC(C)COCOCCC#N**

Energy above the relaxed shape: 0.23 eV

{"atoms": ["C", "C", "C", "C", "O", "C", "O", "C", "C", "C", "N", "H", "H", "H", "H", "H", "H", "H", "H", "H", "H", "H", "H", "H", "H", "H"],
 "positions": [[0.91, -0.08, 1.95], [-0.51, -0.72, 1.91], [-0.52, -2.21, 2.2], [-1.13, -0.47, 0.55], [-1.2, 0.94, 0.33], [-1.64, 1.26, -0.95], [-0.72, 0.92, -1.95], [0.49, 1.65, -1.86], [1.54, 0.9, -2.66], [1.83, -0.4, -2.05], [2.06, -1.41, -1.54], [1.54, -0.66, 1.23], [1.35, -0.34, 2.96], [0.93, 0.9, 1.77], [-1.12, -0.2, 2.65], [-1.53, -2.62, 2.18], [0.07, -2.75, 1.45], [-0.09, -2.42, 3.18], [-0.52, -0.94, -0.23], [-2.14, -0.89, 0.5], [-2.55, 0.72, -1.21], [-1.82, 2.34, -0.95], [0.36, 2.65, -2.28], [0.8, 1.74, -0.82], [2.46, 1.48, -2.72], [1.17, 0.73, -3.68]],
 "forces": [[0.23, -5.63, 1.1], [0.25, 0.77, -0.08], [0.31, 0.14, -0.01], [-0.07, -0.05, -0.04], [0.0, 0.0, 0.02], [0.0, -0.02, 0.0], [-0.02, -0.01, 0.0], [0.03, 0.02, -0.03], [0.0, 0.0, 0.04], [0.01, -0.06, 0.02], [-0.01, 0.06, -0.03], [-0.38, 0.78, 0.37], [-0.26, 0.56, -0.71], [0.0, 3.44, -0.64], [-0.07, -0.04, -0.01], [0.0, 0.06, -0.01], [0.0, -0.01, 0.01], [0.0, -0.02, 0.01], [0.0, 0.01, 0.02], [-0.02, 0.0, -0.02], [0.0, 0.0, 0.0], [0.0, 0.01, 0.0], [0.0, -0.01, 0.01], [0.0, 0.0, 0.0], [-0.01, 0.0, 0.0], [0.0, 0.0, -0.02]]}

**CC(=O)CCC(=O)[C@@H](N)O**

Energy above the relaxed shape: 8.28 eV

{"atoms": ["C", "C", "O", "C", "C", "C", "O", "C", "N", "O", "H", "H", "H", "H", "H", "H", "H", "H", "H", "H", "H"],
 "positions": [[-0.66, 0.86, -2.98], [-0.73, 0.53, -1.5], [-0.44, -0.97, -1.52], [-0.96, 1.28, -0.42], [-0.76, 0.51, 0.97], [0.73, 0.24, 1.08], [1.71, 1.06, 0.64], [1.05, -1.12, 2.04], [0.23, -2.14, 1.33], [2.54, -1.35, 1.98], [0.02, 1.65, -3.15], [-0.68, 0.29, -3.59], [-1.79, 1.45, -3.05], [-2.11, 1.63, -0.39], [-0.36, 2.26, -0.65], [-1.53, -0.25, 1.09], [-0.93, 1.27, 1.86], [0.96, -0.62, 3.04], [0.51, -2.48, 0.5], [0.43, -2.84, 1.92], [2.86, -0.48, 1.37]],
 "forces": [[-4.39, 14.74, 13.57], [3.3, -13.08, -7.88], [-1.56, 7.38, 1.6], [-2.98, 4.82, 5.41], [0.72, 3.74, -0.41], [4.35, 1.26, 0.15], [-5.33, -4.57, 2.2], [2.74, 3.62, -4.66], [-0.95, 3.9, 4.28], [-1.13, 3.28, -2.18], [0.81, 0.87, -0.22], [-0.08, -12.49, -11.46], [2.74, -1.06, -0.3], [2.4, -0.56, -0.42], [-0.88, -1.42, 1.19], [0.92, -0.41, -0.19], [0.23, -1.13, -1.69], [-1.27, -1.87, -0.47], [1.58, 0.2, -3.35], [-0.08, -4.07, 2.64], [-1.13, -3.12, 2.15]]}